Bond lengths and angles, computed (isolated molecules, atoms numbered as in the SMILES, hydrogens last):

C(=N\c1ccsn1)/c1ccco1

bond,length (Å)
C1=N2,1.281
N2-C3,1.399
C3:C4,1.421
C4:C5,1.365
C5:S6,1.701
S6:N7,1.639
C1-C8,1.440
C8:C9,1.365
C9:C10,1.423
C10:C11,1.360
C11:O12,1.352
N7:C3,1.323
O12:C8,1.366
C1-H13,1.090
C4-H14,1.077
C5-H15,1.077
C9-H16,1.075
C10-H17,1.075
C11-H18,1.074

angle,value (degrees)
N2-C1-C8,120.6
C1-N2-C3,116.9
N2-C3-C4,121.3
N2-C3-N7,122.6
C4-C3-N7,116.1
C3-C4-C5,110.1
C4-C5-S6,108.9
C5-S6-N7,95.6
S6-N7-C3,109.2
C1-C8-C9,133.8
C1-C8-O12,116.1
C9-C8-O12,110.1
C8-C9-C10,106.2
C9-C10-C11,106.1

C=CCCC(=O)OCF

bond,length (Å)
C1=C2,1.332
C2-C3,1.496
C3-C4,1.523
C4-C5,1.500
C5=O6,1.198
C5-O7,1.367
O7-C8,1.398
C8-F9,1.366
C1-H10,1.082
C1-H11,1.080
C2-H12,1.085
C3-H13,1.091
C3-H14,1.090
C4-H15,1.091
C4-H16,1.092
C8-H17,1.084
C8-H18,1.085

angle,value (degrees)
C1-C2-C3,124.4
C2-C3-C4,111.2
C3-C4-C5,112.6
C4-C5-O6,126.4
C4-C5-O7,110.3
O6-C5-O7,123.3
C5-O7-C8,115.5
O7-C8-F9,109.3

CCCC(=O)N[C@@]1(NC)CCC[C@@H]2[C@H](CCC[C@H]2NN)CS1

bond,length (Å)
C1-C2,1.522
C2-C3,1.523
C3-C4,1.517
C4=O5,1.223
C4-N6,1.358
N6-C7,1.470
C7-N8,1.443
N8-C9,1.456
C7-C10,1.530
C10-C11,1.521
C11-C12,1.530
C12-C13,1.538
C13-C14,1.539
C14-C15,1.548
C15-C16,1.526
C16-C17,1.518
C17-C18,1.536
C18-N19,1.465
N19-N20,1.431
C14-C21,1.533
C21-S22,1.809
S22-C7,1.837
C18-C13,1.552
C1-H23,1.090
C1-H24,1.091
C1-H25,1.089
C2-H26,1.089
C2-H27,1.091
C3-H28,1.093
C3-H29,1.092
N6-H30,1.005
N8-H31,1.013
C9-H32,1.087
C9-H33,1.095
C9-H34,1.087
C10-H35,1.089
C10-H36,1.092
C11-H37,1.094
C11-H38,1.093
C12-H39,1.094
C12-H40,1.088
C13-H41,1.097
C14-H42,1.097
C15-H43,1.093
C15-H44,1.093
C16-H45,1.091
C16-H46,1.090
C17-H47,1.089
C17-H48,1.093
C18-H49,1.095
N19-H50,1.014
N20-H51,1.010
N20-H52,1.014
C21-H53,1.091
C21-H54,1.091

angle,value (degrees)
C1-C2-C3,112.3
C2-C3-C4,111.8
C3-C4-O5,122.0
C3-C4-N6,115.1
O5-C4-N6,122.8
C4-N6-C7,123.4
N6-C7-N8,113.8
N6-C7-C10,110.8
N6-C7-S22,102.3
N8-C7-C10,106.7
N8-C7-S22,109.6
C10-C7-S22,113.9
C7-N8-C9,116.4
C7-C10-C11,117.5

NS(=O)(=O)[C@@]12CCC[C@@H]1[C@@H]1[C@@H](CCC[C@@H]1F)C2

bond,length (Å)
N1-S2,1.653
S2=O3,1.432
S2=O4,1.431
S2-C5,1.787
C5-C6,1.550
C6-C7,1.530
C7-C8,1.527
C8-C9,1.530
C9-C10,1.538
C10-C11,1.537
C11-C12,1.529
C12-C13,1.523
C13-C14,1.526
C14-C15,1.509
C15-F16,1.398
C11-C17,1.535
C9-C5,1.565
C15-C10,1.518
C17-C5,1.546
N1-H18,1.010
N1-H19,1.010
C6-H20,1.088
C6-H21,1.090
C7-H22,1.088
C7-H23,1.091
C8-H24,1.091
C8-H25,1.087
C9-H26,1.091
C10-H27,1.094
C11-H28,1.093
C12-H29,1.092
C12-H30,1.089
C13-H31,1.090
C13-H32,1.095
C14-H33,1.090
C14-H34,1.092
C15-H35,1.094
C17-H36,1.090
C17-H37,1.091

angle,value (degrees)
N1-S2-O3,106.4
N1-S2-O4,108.4
N1-S2-C5,102.5
O3-S2-O4,120.3
O3-S2-C5,110.1
O4-S2-C5,107.8
S2-C5-C6,108.1
S2-C5-C9,109.5
S2-C5-C17,111.9
C6-C5-C9,105.7
C6-C5-C17,114.8
C9-C5-C17,106.5
C5-C6-C7,105.2
C6-C7-C8,103.2